Computed conformers (gas phase, atoms numbered as in the SMILES, hydrogens last, ±0.1 kcal/mol)

C[C@@H]1C[C@@H]2C[C@@H]([Si](C)(C)C)N[C@@H]2CCN1CONc1nnon1:

conformer	shape	relative energy (kcal/mol)
1	C5-C6-Si7-C8 -171°; C14-N15-C16-O17 79°; N15-C16-O17-N18 -78°; C16-O17-N18-C19 123°; O17-N18-C19-N20 158°	0.00
2	C5-C6-Si7-C8 -52°; C14-N15-C16-O17 -74°; N15-C16-O17-N18 -179°; C16-O17-N18-C19 115°; O17-N18-C19-N20 -51°	0.18
3	C5-C6-Si7-C8 -174°; C14-N15-C16-O17 -68°; N15-C16-O17-N18 170°; C16-O17-N18-C19 -105°; O17-N18-C19-N20 -157°	0.31
4	C5-C6-Si7-C8 -169°; C14-N15-C16-O17 70°; N15-C16-O17-N18 -175°; C16-O17-N18-C19 104°; O17-N18-C19-N20 157°	0.71
5	C5-C6-Si7-C8 49°; C14-N15-C16-O17 -89°; N15-C16-O17-N18 77°; C16-O17-N18-C19 103°; O17-N18-C19-N20 157°	2.30

C[C@@H]1C[C@@H]2C[C@H]([Si](C)(C)C)N[C@H]2CCN1CONc1nnon1:

conformer	shape	relative energy (kcal/mol)
1	C5-C6-Si7-C8 -63°; C14-N15-C16-O17 84°; N15-C16-O17-N18 165°; C16-O17-N18-C19 -105°; O17-N18-C19-N20 -159°	0.00
2	C5-C6-Si7-C8 179°; C14-N15-C16-O17 84°; N15-C16-O17-N18 167°; C16-O17-N18-C19 -106°; O17-N18-C19-N20 -159°	1.09
3	C5-C6-Si7-C8 -62°; C14-N15-C16-O17 84°; N15-C16-O17-N18 -180°; C16-O17-N18-C19 112°; O17-N18-C19-N20 -50°	1.73
4	C5-C6-Si7-C8 55°; C14-N15-C16-O17 -130°; N15-C16-O17-N18 56°; C16-O17-N18-C19 72°; O17-N18-C19-N20 52°	1.78
5	C5-C6-Si7-C8 177°; C14-N15-C16-O17 67°; N15-C16-O17-N18 -171°; C16-O17-N18-C19 113°; O17-N18-C19-N20 -52°	3.04